# Computed heats of reaction (gas phase, 298.15 K, ±0.02 eV)

reaction	type	heat of reaction (eV)	ΔG (eV)
CC(C)CC(C)CN + methane (C) ⇌ CCCC(C)C + ethylamine (CCN)	exchange of groups with methane	0.173	0.066
CC(C)CC(C)CN + chlorine (ClCl) ⇌ CC(C)CC(C)(Cl)CN + hydrogen chloride (Cl)	chlorination of a saturated carbon	-1.406	-1.341
SN1C=CNC=C1 + water (O) ⇌ OC1CN(S)C=CN1	addition of water to the C=C bond	-0.612	-0.096
SN1C=CNC=C1 + hydrogen ([H][H]) ⇌ SN1C=CNCC1	hydrogenation of the C=C bond	-1.118	-0.722
S=CCBr + methane (C) ⇌ bromomethane (CBr) + CC=S	exchange of groups with methane	0.069	0.022
S=CCBr + hydrogen chloride (Cl) ⇌ S=CCCl + hydrogen bromide (Br)	exchange of bromine for chlorine	0.122	0.118